## Computed bonds broken and formed (gas phase, 298.15 K, bond dissociation enthalpies in kcal/mol, machine-learned potential, ±0.6 kcal/mol)

CSC(C)CCc1ccccc1 + Cl (hydrogen chloride) → CC(CCc1ccccc1)SCCl + [H][H] (hydrogen): ΔH 16.1 kcal/mol
  broken: C-H in CSC(C)CCc1ccccc1 93.3, Cl-H in Cl (hydrogen chloride) 103.0
  formed: C-Cl in CC(CCc1ccccc1)SCCl 76.1, H-H in [H][H] (hydrogen) 104.1

O=C(CBr)Nc1cccc(Br)c1 + N (ammonia) → NC(=O)CBr + Nc1cccc(Br)c1: ΔH 0.7 kcal/mol
  broken: C-N in O=C(CBr)Nc1cccc(Br)c1 84.6, N-H in N (ammonia) 107.2
  formed: C-N in NC(=O)CBr 99.3, N-H in Nc1cccc(Br)c1 91.8